## Calculated enthalpies of isomers (isolated molecules, 298.15 K)

### C7H12N2O (±0.2 kcal/mol)

| isomer | enthalpy above the lowest of these (kcal/mol) |
| --- | --- |
| C=CC/N=C/CNC(C)=O | 0.0 |
| C=CC/N=C\CNC(C)=O | 6.6 |

### C8H12F2 (±0.5 kcal/mol)

| isomer | enthalpy above the lowest of these (kcal/mol) |
| --- | --- |
| C=C[C@@H]1CCC[C@H]1C(F)F | 0.0 |
| FC[C@@]12CC[C@@H](F)C[C@@H]1C2 | 7.7 |
| FC(F)C/C=C/C1CCC1 | 18.3 |
| CC(C)/C=C/C=C/C(F)F | 10.0 |